# Computed electron affinities of radicals (isolated molecules, 298.15 K, ±2 kJ/mol)

radical: anion | electron affinity (kJ/mol)
[CH2]C(=O)c1ncncn1: [CH2-]C(=O)c1ncncn1 | 225